Deprotonation enthalpy by substituent (calculated, gas phase, 298.15 K, ±0.6 kcal/mol)

| substituent | molecule | product | deprotonation enthalpy (kcal/mol) |
| --- | --- | --- | --- |
| bromo | NC(C(=O)NCBr)c1ccccc1 | N[C-](C(=O)NCBr)c1ccccc1 | 345.5 |
| nitro | NC(C(=O)NC[N+](=O)[O-])c1ccccc1 | N[C-](C(=O)NC[N+](=O)[O-])c1ccccc1 | 350.8 |
| mercapto | NC(C(=O)NCS)c1ccccc1 | N[C-](C(=O)NCS)c1ccccc1 | 351.6 |
| acetyl | CC(=O)CNC(=O)C(N)c1ccccc1 | CC(=O)CNC(=O)[C-](N)c1ccccc1 | 352.1 |
| phenyl | NC(C(=O)NCc1ccccc1)c1ccccc1 | N[C-](C(=O)NCc1ccccc1)c1ccccc1 | 358.0 |